**Proton affinities of O=C1CC(CO)CCN1 (calculated, gas phase, 298.15 K, from a machine-learned potential, ±0.5 kcal/mol)**

{"ion_formed": "OCC1CCNC(=[OH+])C1", "atom": "O", "proton_affinity_kcal_per_mol": 222.0}